Bond dissociation enthalpy by substituent, calculated (gas phase, 298.15 K, from a machine-learned potential, ±2 kJ/mol)

substituent: molecule, product, bond dissociation enthalpy (kJ/mol)
formyl: NC(=O)c1cccc(CCC=O)c1, NC(=O)c1cc[c]c(CCC=O)c1 + [H], 470.4
acetyl: CC(=O)CCc1cccc(C(N)=O)c1, CC(=O)CCc1[c]ccc(C(N)=O)c1 + [H], 470.4
carbamoyl: NC(=O)CCc1cccc(C(N)=O)c1, NC(=O)CCc1[c]ccc(C(N)=O)c1 + [H], 470.6
benzyl: NC(=O)c1cccc(CCCc2ccccc2)c1, NC(=O)c1cc[c]c(CCCc2ccccc2)c1 + [H], 470.7
acetamido: CC(=O)NCCc1cccc(C(N)=O)c1, CC(=O)NCCc1[c]ccc(C(N)=O)c1 + [H], 470.7
carboxy: NC(=O)c1cccc(CCC(=O)O)c1, NC(=O)c1cc[c]c(CCC(=O)O)c1 + [H], 470.7
methoxycarbonyl: COC(=O)CCc1cccc(C(N)=O)c1, COC(=O)CCc1[c]ccc(C(N)=O)c1 + [H], 470.8
dimethylamino: CN(C)CCc1cccc(C(N)=O)c1, CN(C)CCc1[c]ccc(C(N)=O)c1 + [H], 470.9
methoxy: COCCc1cccc(C(N)=O)c1, COCCc1[c]ccc(C(N)=O)c1 + [H], 471.1
hydroxymethyl: NC(=O)c1cccc(CCCO)c1, NC(=O)c1cc[c]c(CCCO)c1 + [H], 471.1
phenyl: NC(=O)c1cccc(CCc2ccccc2)c1, NC(=O)c1cc[c]c(CCc2ccccc2)c1 + [H], 471.1
chloro: NC(=O)c1cccc(CCCl)c1, NC(=O)c1cc[c]c(CCCl)c1 + [H], 471.2
ethynyl: C#CCCc1cccc(C(N)=O)c1, C#CCCc1[c]ccc(C(N)=O)c1 + [H], 471.3
isopropyl: CC(C)CCc1cccc(C(N)=O)c1, CC(C)CCc1[c]ccc(C(N)=O)c1 + [H], 471.3
bromo: NC(=O)c1cccc(CCBr)c1, NC(=O)c1cc[c]c(CCBr)c1 + [H], 471.3
fluoro: NC(=O)c1cccc(CCF)c1, NC(=O)c1cc[c]c(CCF)c1 + [H], 471.3
mercapto: NC(=O)c1cccc(CCS)c1, NC(=O)c1cc[c]c(CCS)c1 + [H], 471.3
vinyl: C=CCCc1cccc(C(N)=O)c1, C=CCCc1[c]ccc(C(N)=O)c1 + [H], 471.3
amino: NCCc1cccc(C(N)=O)c1, NCCc1[c]ccc(C(N)=O)c1 + [H], 471.4
methylthio: CSCCc1cccc(C(N)=O)c1, CSCCc1[c]ccc(C(N)=O)c1 + [H], 471.4
aminomethyl: NCCCc1cccc(C(N)=O)c1, NCCCc1[c]ccc(C(N)=O)c1 + [H], 471.4
cyclopropyl: NC(=O)c1cccc(CCC2CC2)c1, NC(=O)c1cc[c]c(CCC2CC2)c1 + [H], 471.5
nitro: NC(=O)c1cccc(CC[N+](=O)[O-])c1, NC(=O)c1cc[c]c(CC[N+](=O)[O-])c1 + [H], 471.5
ethyl: CCCCc1cccc(C(N)=O)c1, CCCCc1[c]ccc(C(N)=O)c1 + [H], 471.6
H: CCc1cccc(C(N)=O)c1, CCc1[c]ccc(C(N)=O)c1 + [H], 471.6
tert-butyl: CC(C)(C)CCc1cccc(C(N)=O)c1, CC(C)(C)CCc1[c]ccc(C(N)=O)c1 + [H], 471.7
methyl: CCCc1cccc(C(N)=O)c1, CCCc1[c]ccc(C(N)=O)c1 + [H], 471.7
cyano: N#CCCc1cccc(C(N)=O)c1, N#CCCc1[c]ccc(C(N)=O)c1 + [H], 471.7
acetoxy: CC(=O)OCCc1cccc(C(N)=O)c1, CC(=O)OCCc1[c]ccc(C(N)=O)c1 + [H], 471.7
hydroxy: NC(=O)c1cccc(CCO)c1, NC(=O)c1cc[c]c(CCO)c1 + [H], 472.0
methylsulfonyl: CS(=O)(=O)CCc1cccc(C(N)=O)c1, CS(=O)(=O)CCc1[c]ccc(C(N)=O)c1 + [H], 472.1
trifluoromethyl: NC(=O)c1cccc(CCC(F)(F)F)c1, NC(=O)c1cc[c]c(CCC(F)(F)F)c1 + [H], 472.7

methoxymethyl: COCCOCOCC(F)F, COCCOCO[CH]C(F)F + [H], 401.4
vinyl: C=CCOCOCC(F)F, C=CCOCO[CH]C(F)F + [H], 401.6
H: COCOCC(F)F, COCO[CH]C(F)F + [H], 402.6
mercapto: FC(F)COCOCS, FC(F)[CH]OCOCS + [H], 402.7
fluoromethyl: FCCOCOCC(F)F, FCCOCO[CH]C(F)F + [H], 404.3
phenoxy: FC(F)COCOCOc1ccccc1, FC(F)[CH]OCOCOc1ccccc1 + [H], 411.8